A relaxed molecule: calculated positions (nm); atoms in the order of the SMILES, hydrogens last

25
C8H12O4S
C 0.0174 -0.0515 0.3031
C -0.0107 0.0630 0.2107
O -0.1225 0.1009 0.1838
C 0.1110 0.1343 0.1525
C 0.1224 0.1188 0.0024
O 0.2293 0.0899 -0.0483
C 0.0009 0.1495 -0.0772
C -0.0410 0.0835 -0.1859
C 0.0180 -0.0410 -0.2435
O 0.1534 -0.0386 -0.2739
S -0.0100 -0.1825 -0.1247
C -0.1890 -0.1704 -0.1139
O 0.0410 -0.1384 0.0081
H 0.0763 -0.1259 0.2498
H -0.0759 -0.0949 0.3379
H 0.0762 -0.0163 0.3880
H 0.2041 0.0997 0.1964
H 0.0983 0.2408 0.1739
H -0.0603 0.2304 -0.0394
H -0.1333 0.1169 -0.2316
H -0.0359 -0.0711 -0.3334
H 0.1994 0.0106 -0.2036
H -0.2143 -0.0771 -0.0641
H -0.2329 -0.1763 -0.2134
H -0.2221 -0.2548 -0.0539

SMILES: CC(=O)CC(=O)/C=C\[C@@H](O)[S@](C)=O